Electron affinities of radicals, calculated (isolated molecules, 298.15 K, ±2 kJ/mol)

{"radical": "N#C[CH]C1CCCC1", "anion": "N#C[CH-]C1CCCC1", "electron_affinity_kj_per_mol": 135.6}
{"radical": "[NH]C(=O)C1CCC(N)C1", "anion": "[NH-]C(=O)C1CCC(N)C1", "electron_affinity_kj_per_mol": 298.9}
{"radical": "NC(=O)[C]1CCC(N)C1", "anion": "NC(=O)[C-]1CCC(N)C1", "electron_affinity_kj_per_mol": 127.0}
{"radical": "[NH]C1CCC(C2CC2)C1", "anion": "[NH-]C1CCC(C2CC2)C1", "electron_affinity_kj_per_mol": 91.3}